# Tautomers, calculated (gas phase, 298.15 K, machine-learned potential, ±2 kJ/mol)

tautomer A: tautomer B, ΔH (A to B) (kJ/mol), ΔG (A to B) (kJ/mol), B at equilibrium (%)
CNC(=O)C(N)c1ccc(F)cc1: CN=C(O)C(N)c1ccc(F)cc1, 57, 58, <1
CNC(=O)C(N)c1ccc(F)cc1: CNC(O)=C(N)c1ccc(F)cc1, 94, 96, <1
CNC(=O)C(N)c1ccc(F)cc1: CNC(O)C(=N)c1ccc(F)cc1, 83, 86, <1